Enthalpies of isomers (calculated, gas phase, 298.15 K):

C7H9NOS (±0.2 kcal/mol)

isomer: ΔH relative to the lowest isomer listed (kcal/mol)
CC#C[C@@H](C#N)C[S@@](C)=O: 0.5
CC#C[C@@H](C#N)C[S@](C)=O: 0.0

C12H18FN3O2S (±0.3 kcal/mol)

NN[C@@](O)(F)[C@H]1CC[C@H](OCc2ccncc2)SC1: 2.1
NN[C@@](O)(F)[C@@H]1CC[C@@H](OCc2ccncc2)SC1: 0.2
NN[C@@](O)(F)[C@@H]1CC[C@H](OCc2ccncc2)SC1: 0.1
NN[C@@](O)(F)[C@H]1CC[C@@H](OCc2ccncc2)SC1: 0.0

C11H18ClNOS2 (±0.7 kcal/mol)

OC[C@@H](Cl)S[C@@H]1CC[C@@H]2SC[C@H]3CCN[C@]321: 10.1
CS[C@@H]1CCC[C@]2(Cl)CN(C=O)CC[C@@H]2S1: 0.0

C11H11NO3 (±0.7 kcal/mol)

CC(=O)/C(C)=C/c1ccc([N+](=O)[O-])cc1: 65.0
O=C(CCC(=O)[C@@H]1CO1)c1ccncc1: 31.8
CN(C)c1ccc2cc(C(=O)O)oc2c1: 0.0